## Isomers of C9H10N2O, computed (isolated molecules, 298.15 K, machine-learned potential, ±0.9 kJ/mol)

isomer: relative enthalpy (kJ/mol)
C/N=C(/CCC#N)c1ccco1: 0
C/N=C(\CCC#N)c1ccco1: 6